Calculated reaction enthalpies from bond strengths (gas phase, 298.15 K, bond dissociation enthalpies in kcal/mol, ±0.6 kcal/mol):

CN(C)CC(=O)N(C)C + chloromethane, CCl → methane, C + CN(CCl)CC(=O)N(C)C; broken H-C in CN(C)CC(=O)N(C)C 92.7, C-Cl in chloromethane, CCl 83.6; formed H-C in methane, C 104.7, C-Cl in CN(CCl)CC(=O)N(C)C 81.1; ΔH 176.3 - 185.8 = -9.5 kcal/mol

CC(=O)Nc1cccc2cc(C)[nH]c12 + hydrogen chloride, Cl → chloromethane, CCl + Cc1cc2cccc(NC=O)c2[nH]1; broken C-C in CC(=O)Nc1cccc2cc(C)[nH]c12 89.4, Cl-H in hydrogen chloride, Cl 103.0; formed C-Cl in chloromethane, CCl 83.6, C-H in Cc1cc2cccc(NC=O)c2[nH]1 95.3; ΔH 192.4 - 178.9 = 13.5 kcal/mol